Computed vibrations of O=C(O[C@@H]1COCC[C@@H]2CCCC[C@H]2C1)[C@@H]1CS[C@H]2CCCC[C@H]21, C20H32O3S (gas phase, harmonic):

Frequencies (harmonic, cm-1): 20, 33, 36, 45, 73, 85, 111, 121, 141, 160, 174, 182, 203, 208, 228, 239, 272, 284, 292, 311, 345, 350, 356, 378, 386, 396, 436, 456, 462, 496, 529, 532, 534, 552, 588, 611, 704, 707, 750, 762, 773, 777, 795, 808, 826, 832, 851, 867, 873, 890, 893, 915, 920, 930, 938, 950, 954, 977, 982, 996, 1013, 1032, 1036, 1049, 1058, 1062, 1071, 1078, 1082, 1103, 1111, 1117, 1119, 1139, 1141, 1144, 1158, 1176, 1177, 1192, 1197, 1219, 1225, 1227, 1232, 1248, 1258, 1271, 1279, 1288, 1297, 1298, 1302, 1309, 1324, 1331, 1341, 1348, 1351, 1358, 1364, 1367, 1370, 1373, 1380, 1382, 1383, 1388, 1390, 1395, 1400, 1404, 1409, 1415, 1426, 1434, 1480, 1483, 1488, 1491, 1493, 1493, 1496, 1498, 1500, 1508, 1512, 1521, 1535, 1784, 3004, 3013, 3015, 3015, 3021, 3027, 3027, 3029, 3032, 3033, 3036, 3038, 3042, 3042, 3044, 3061, 3062, 3068, 3069, 3071, 3072, 3073, 3077, 3079, 3084, 3085, 3088, 3094, 3095, 3098, 3105, 3133
Zero-point energy: 1318.6 kJ/mol
Entropy at 298.15 K (vibrations below 60 cm^-1 counted as 60): 643.1 J/(mol K)
Rotational constants (GHz): 0.365, 0.140, 0.125